Computed vibrations of CS[C@H]1C=CCC[C@H]1c1ccc(Cl)cc1, C13H15ClS (isolated molecules, harmonic):

Frequencies (harmonic, cm-1): 42, 60, 73, 117, 121, 147, 166, 192, 214, 250, 262, 288, 323, 395, 416, 437, 460, 480, 531, 586, 640, 644, 692, 734, 736, 750, 767, 833, 840, 857, 883, 925, 958, 971, 977, 979, 986, 995, 1006, 1035, 1053, 1076, 1102, 1120, 1126, 1166, 1199, 1205, 1213, 1246, 1265, 1301, 1312, 1326, 1333, 1344, 1355, 1378, 1400, 1423, 1442, 1473, 1484, 1489, 1501, 1531, 1618, 1645, 1698, 2998, 3014, 3036, 3039, 3045, 3067, 3089, 3134, 3147, 3159, 3168, 3183, 3201, 3210, 3215
Zero-point energy: 154.8 kcal/mol
Entropy at 298.15 K (vibrations below 60 cm^-1 counted as 60): 501.1 J/(mol K)
Rotational constants (GHz): 1.049, 0.261, 0.236